# Bond lengths and angles of Br[C@H]1CN(CCCNC2CCCC2)[C@H]2NCSC[C@H]12, calculated (gas phase, atoms numbered as in the SMILES, hydrogens last)

bond: length (Å)
Br1-C2: 1.941
C2-C3: 1.535
C3-N4: 1.475
N4-C5: 1.453
C5-C6: 1.518
C6-C7: 1.523
C7-N8: 1.460
N8-C9: 1.452
C9-C10: 1.525
C10-C11: 1.538
C11-C12: 1.551
C12-C13: 1.531
N4-C14: 1.448
C14-N15: 1.446
N15-C16: 1.445
C16-S17: 1.833
S17-C18: 1.816
C18-C19: 1.512
C19-C2: 1.513
C13-C9: 1.533
C19-C14: 1.526

angle: value (degrees)
Br1-C2-C3: 113.1
Br1-C2-C19: 113.7
C3-C2-C19: 103.4
C2-C3-N4: 105.0
C3-N4-C5: 114.5
C3-N4-C14: 107.4
C5-N4-C14: 113.7
N4-C5-C6: 111.8
C5-C6-C7: 112.4
C6-C7-N8: 111.9
C7-N8-C9: 114.9
N8-C9-C10: 111.8
N8-C9-C13: 118.0
C10-C9-C13: 102.4